Computed bond strengths of COC(=O)C(CN)CC(C)C (gas phase, 298.15 K, ±0.02 eV):

{"bond": "C-O", "radicals_formed": "methyl radical, [CH3] + CC(C)CC(CN)C([O])=O", "bond_dissociation_enthalpy_ev": 3.788}
{"bond": "C-O", "radicals_formed": "methoxy radical, C[O] + CC(C)CC([C]=O)CN", "bond_dissociation_enthalpy_ev": 4.349}
{"bond": "C-C", "radicals_formed": "CO[C]=O + CC(C)C[CH]CN", "bond_dissociation_enthalpy_ev": 4.040}
{"bond": "C-C", "radicals_formed": "COC(=O)[CH]CC(C)C + [CH2]N", "bond_dissociation_enthalpy_ev": 3.303}
{"bond": "C-N", "radicals_formed": "[CH2]C(CC(C)C)C(=O)OC + amino radical, [NH2]", "bond_dissociation_enthalpy_ev": 3.759}
{"bond": "C-C", "radicals_formed": "COC(=O)[CH]CN + [CH2]C(C)C", "bond_dissociation_enthalpy_ev": 3.609}
{"bond": "C-C", "radicals_formed": "[CH2]C(CN)C(=O)OC + isopropyl radical, C[CH]C", "bond_dissociation_enthalpy_ev": 3.789}
{"bond": "C-C", "radicals_formed": "C[CH]CC(CN)C(=O)OC + methyl radical, [CH3]", "bond_dissociation_enthalpy_ev": 3.816}
{"bond": "C-H", "radicals_formed": "[CH2]OC(=O)C(CN)CC(C)C + hydrogen atom, [H]", "bond_dissociation_enthalpy_ev": 4.306}
{"bond": "C-H", "radicals_formed": "COC(=O)[C](CN)CC(C)C + hydrogen atom, [H]", "bond_dissociation_enthalpy_ev": 3.993}
{"bond": "C-H", "radicals_formed": "COC(=O)C([CH]N)CC(C)C + hydrogen atom, [H]", "bond_dissociation_enthalpy_ev": 3.949}
{"bond": "N-H", "radicals_formed": "COC(=O)C(C[NH])CC(C)C + hydrogen atom, [H]", "bond_dissociation_enthalpy_ev": 4.360}
{"bond": "C-H", "radicals_formed": "COC(=O)C([CH]C(C)C)CN + hydrogen atom, [H]", "bond_dissociation_enthalpy_ev": 4.312}
{"bond": "C-H", "radicals_formed": "COC(=O)C(CN)C[C](C)C + hydrogen atom, [H]", "bond_dissociation_enthalpy_ev": 4.173}
{"bond": "C-H", "radicals_formed": "[CH2]C(C)CC(CN)C(=O)OC + hydrogen atom, [H]", "bond_dissociation_enthalpy_ev": 4.436}